Computed positions (Å), a relaxed molecule. Atoms in no particular order

atom x y z
H1 0.004 -1.929 0.453
N2 -2.333 1.854 0.257
C3 2.880 0.502 -1.607
H4 -3.276 -2.072 3.132
C5 -1.447 1.130 0.426
C6 -2.583 -1.849 2.358
C7 -0.857 -1.262 0.417
H8 -1.306 -1.337 -0.572
C9 0.647 1.108 -1.574
C10 1.874 1.121 -2.292
C11 -0.327 0.177 0.626
C12 -1.820 -1.619 1.455
O13 0.216 0.316 1.919
H14 2.003 1.578 -3.260
H15 3.909 0.386 -1.900
H16 -0.424 -0.045 2.545
C17 0.759 0.480 -0.366
S18 2.355 -0.091 -0.090
H19 -0.273 1.552 -1.926

Bonds of each atom but hydrogen, with their lengths:
N2: C5 1.157
C3: C10 1.365, H15 1.076, S18 1.711
C5: N2 1.157, C11 1.484
C6: H4 1.063, C12 1.204
C7: H1 1.090, H8 1.089, C11 1.548, C12 1.460
C9: C10 1.422, C17 1.366, H19 1.080
C10: C3 1.365, C9 1.422, H14 1.078
C11: C5 1.484, C7 1.548, O13 1.409, C17 1.502
C12: C6 1.204, C7 1.460
O13: C11 1.409, H16 0.965
C17: C9 1.366, C11 1.502, S18 1.717
S18: C3 1.711, C17 1.717

Triple bonds: N2#C5, C6#C12
Aromatic bonds: C3:C10, C3:S18, C9:C10, C9:C17, C17:S18

SMILES: C#CC[C@](O)(C#N)c1cccs1

Atoms in the order of the SMILES: C6, C12, C7, C11, O13, C5, N2, C17, C9, C10, C3, S18